Bond strengths of CC(=O)N1CCN(Br)CC1, calculated (gas phase, 298.15 K, some bonds left out, from a machine-learned potential, ±0.02 eV)

{"bond": "C-H", "radicals_formed": "[CH2]C(=O)N1CCN(Br)CC1 + [H]", "bond_dissociation_enthalpy_ev": 4.303}
{"bond": "C-H", "radicals_formed": "CC(=O)N1[CH]CN(Br)CC1 + [H]", "bond_dissociation_enthalpy_ev": 4.062}
{"bond": "C-N", "radicals_formed": "C[C]=O + BrN1CC[N]CC1", "bond_dissociation_enthalpy_ev": 3.952}
{"bond": "C-C", "radicals_formed": "[CH3] + O=[C]N1CCN(Br)CC1", "bond_dissociation_enthalpy_ev": 3.751}
{"bond": "Br-N", "radicals_formed": "CC(=O)N1CC[N]CC1 + [Br]", "bond_dissociation_enthalpy_ev": 2.097}